Reaction enthalpies from bond strengths, calculated (isolated molecules, 298.15 K, bond dissociation enthalpies in kJ/mol, from a machine-learned potential, ±2 kJ/mol):

CC(=O)N1CCC(C(F)(F)F)CC1=O + [H][H] (hydrogen) -> CC=O (acetaldehyde) + O=C1CC(C(F)(F)F)CCN1: ΔH 10.2 kJ/mol
  broken: C-N in CC(=O)N1CCC(C(F)(F)F)CC1=O 401.3, H-H in [H][H] (hydrogen) 435.4
  formed: C-H in CC=O (acetaldehyde) 372.9, N-H in O=C1CC(C(F)(F)F)CCN1 453.6